## Computed geometry and vibrations (gas phase, Å, at the energy minimum)

### N#Cc1ccc(C[C@H](O)[C@@H](O)[SiH3])cc1, C10H13NO2Si

Vibrational wavenumbers, cm⁻¹: 31, 42, 46, 80, 112, 128, 150, 157, 257, 263, 286, 296, 321, 358, 409, 419, 433, 460, 475, 525, 548, 566, 627, 646, 656, 717, 753, 796, 837, 854, 858, 885, 937, 959, 966, 978, 992, 1020, 1041, 1043, 1085, 1108, 1128, 1166, 1199, 1218, 1219, 1238, 1250, 1303, 1319, 1345, 1350, 1385, 1389, 1427, 1444, 1481, 1547, 1611, 1660, 2246, 2252, 2282, 2286, 2976, 3012, 3046, 3100, 3179, 3188, 3209, 3210, 3783, 3826
Zero-point energy: 546.7 kJ/mol
Entropy at 298.15 K (vibrations below 60 cm^-1 counted as 60): 509.0 J/(mol K)
Rotational constants (GHz): 1.760, 0.235, 0.223

27
N#Cc1ccc(C[C@H](O)[C@@H](O)[SiH3])cc1 C10H13NO2Si
H 2.788 2.556 1.198
C -1.326 -0.602 0.271
H 1.670 -1.625 -1.191
C -0.501 -0.016 -0.875
H 0.063 -1.670 1.150
H -2.703 -1.638 -0.967
H -0.959 0.919 -1.205
C -2.753 -0.926 -0.131
Si -3.793 0.572 -0.632
C 3.211 -0.500 -0.219
H 0.483 2.164 0.401
H -0.525 -0.716 -1.712
H -2.845 -2.175 1.336
C 0.916 0.240 -0.449
N 5.943 1.089 1.295
C 2.537 1.642 0.679
H -5.205 0.169 -0.703
H 3.980 -1.238 -0.391
H -3.611 1.643 0.368
C 1.246 1.416 0.229
C 3.524 0.680 0.456
H -1.346 0.105 1.108
O -0.775 -1.842 0.713
C 1.913 -0.712 -0.666
C 4.863 0.906 0.919
H -3.354 1.074 -1.951
O -3.442 -1.514 0.970

### NC(=O)[C@H](O)[C@@H](O)CC(F)F, C5H9F2NO3

Vibrational wavenumbers, cm⁻¹: 52, 66, 71, 121, 166, 196, 252, 320, 337, 386, 406, 428, 446, 479, 516, 532, 564, 588, 639, 670, 747, 843, 895, 952, 1036, 1101, 1123, 1127, 1129, 1161, 1166, 1254, 1257, 1291, 1310, 1339, 1371, 1398, 1413, 1430, 1458, 1476, 1487, 1630, 1758, 3019, 3029, 3064, 3100, 3127, 3570, 3661, 3717, 3832
Zero-point energy: 409.8 kJ/mol
Entropy at 298.15 K (vibrations below 60 cm^-1 counted as 60): 441.0 J/(mol K)
Rotational constants (GHz): 1.744, 0.618, 0.583

20
NC(=O)[C@H](O)[C@@H](O)CC(F)F C5H9F2NO3
H -1.444 0.895 0.369
C -0.916 1.884 -1.416
N 0.416 -2.456 0.102
F -2.162 1.948 -1.937
C -0.001 -1.676 1.114
H 1.765 -0.525 1.470
H -1.118 -0.185 -0.999
O 0.118 0.362 2.335
H -0.059 -3.326 -0.056
C -0.787 0.716 -0.482
H -0.686 2.844 -0.956
H 1.035 -2.073 -0.593
H 1.040 1.520 0.318
F -0.054 1.734 -2.478
C 0.706 -0.329 1.272
O -0.874 -1.988 1.908
O 1.492 -0.056 -0.946
H 1.399 0.432 -1.768
C 0.639 0.545 0.021
H -0.510 -0.268 2.723

### NC(=O)[C@H](O)[C@@H](O)COC(F)(F)F, C5H8F3NO4

Vibrational wavenumbers, cm⁻¹: 18, 32, 63, 96, 118, 186, 210, 234, 297, 317, 341, 368, 422, 439, 476, 493, 499, 550, 580, 626, 636, 662, 685, 690, 731, 858, 899, 949, 1064, 1078, 1100, 1110, 1119, 1172, 1211, 1244, 1270, 1281, 1298, 1305, 1337, 1383, 1418, 1436, 1443, 1478, 1527, 1605, 1741, 3073, 3078, 3084, 3147, 3596, 3656, 3739, 3791
Zero-point energy: 402.3 kJ/mol
Entropy at 298.15 K (vibrations below 60 cm^-1 counted as 60): 470.4 J/(mol K)
Rotational constants (GHz): 1.208, 0.494, 0.450

21
NC(=O)[C@H](O)[C@@H](O)COC(F)(F)F C5H8F3NO4
H -0.425 -0.405 -2.536
C 0.138 0.995 -1.051
O -0.827 1.895 -1.534
F 2.144 1.540 2.505
H 0.580 2.205 0.663
H 1.312 -1.143 -0.478
H -2.271 -2.554 0.111
F 0.500 0.273 3.040
O -2.441 -0.166 -0.677
O 0.877 -1.348 -1.312
H -0.702 0.997 0.940
C -1.475 -0.913 -0.778
F 2.408 -0.598 2.543
C 0.253 1.190 0.453
N -1.445 -2.169 -0.309
C -0.198 -0.444 -1.470
H -1.686 1.508 -1.303
O 1.237 0.249 0.942
H -0.631 -2.732 -0.470
C 1.562 0.371 2.239
H 1.091 1.249 -1.517

### NC(=O)C[C@H](O)[C@H](O)C(=O)O, C5H9NO5

Vibrational wavenumbers, cm⁻¹: 44, 49, 82, 132, 208, 229, 280, 298, 342, 358, 381, 452, 480, 547, 572, 606, 635, 646, 696, 730, 755, 830, 882, 905, 951, 1066, 1079, 1110, 1126, 1154, 1215, 1252, 1285, 1287, 1340, 1357, 1383, 1431, 1445, 1471, 1478, 1505, 1636, 1732, 1814, 2993, 3036, 3053, 3111, 3389, 3586, 3610, 3662, 3752
Zero-point energy: 415.4 kJ/mol
Entropy at 298.15 K (vibrations below 60 cm^-1 counted as 60): 432.3 J/(mol K)
Rotational constants (GHz): 2.089, 0.677, 0.544

20
NC(=O)C[C@H](O)[C@H](O)C(=O)O C5H9NO5
C 0.923 -0.909 0.385
H 1.042 -1.991 0.339
O -1.885 0.353 -2.737
H 1.708 -2.155 2.514
H -0.934 -1.207 -2.179
C -0.280 -0.556 -0.487
O -0.299 -1.519 -1.515
N 1.306 -1.270 2.752
C -1.454 1.123 -1.912
O -0.001 1.895 -0.179
C 0.789 -0.452 1.816
H 0.647 0.829 -1.813
C -0.185 0.848 -1.102
H -1.510 2.667 -0.914
O -2.047 2.273 -1.628
H 0.029 1.530 0.732
H 1.259 -0.988 3.714
H 1.831 -0.465 -0.030
O 0.255 0.609 2.123
H -1.193 -0.614 0.120

### NC(=O)C[C@H](O)[C@@H](O)C(=O)O, C5H9NO5

Vibrational wavenumbers, cm⁻¹: 43, 74, 89, 118, 165, 226, 274, 298, 320, 349, 415, 470, 486, 497, 536, 571, 617, 649, 703, 721, 780, 819, 856, 904, 917, 1037, 1075, 1110, 1128, 1156, 1234, 1261, 1268, 1293, 1305, 1358, 1400, 1431, 1440, 1466, 1477, 1490, 1633, 1738, 1824, 3014, 3037, 3049, 3114, 3480, 3599, 3608, 3713, 3750
Zero-point energy: 415.0 kJ/mol
Entropy at 298.15 K (vibrations below 60 cm^-1 counted as 60): 434.0 J/(mol K)
Rotational constants (GHz): 1.892, 0.666, 0.610

20
NC(=O)C[C@H](O)[C@@H](O)C(=O)O C5H9NO5
C 0.771 -0.234 0.128
O -0.588 2.344 0.635
N 2.611 -1.580 0.971
O -1.513 -1.066 -0.017
O -0.684 2.431 -1.995
C -1.128 1.424 -1.505
H 0.860 -0.265 -0.962
H -0.769 -0.028 1.610
H -2.321 1.288 0.246
H -0.395 2.977 -0.071
C -1.251 1.282 0.009
H 1.357 0.610 0.490
H -1.744 -0.346 -1.625
C -0.688 -0.040 0.520
C 1.301 -1.546 0.659
O 0.582 -2.532 0.779
H 3.194 -0.770 0.884
H -1.054 -1.898 0.192
O -1.549 0.397 -2.233
H 3.009 -2.447 1.285

### NC(=O)C[C@H](O)[C@H](O)Oc1ccccc1, C10H13NO4

Vibrational wavenumbers, cm⁻¹: 34, 44, 66, 87, 97, 139, 198, 226, 252, 288, 336, 351, 373, 406, 420, 501, 511, 526, 539, 557, 604, 623, 640, 680, 703, 716, 766, 771, 834, 838, 876, 893, 906, 954, 979, 997, 1013, 1022, 1048, 1088, 1101, 1114, 1120, 1156, 1170, 1197, 1241, 1268, 1278, 1310, 1325, 1344, 1360, 1389, 1400, 1434, 1464, 1475, 1494, 1498, 1533, 1633, 1638, 1652, 1746, 3048, 3053, 3068, 3106, 3183, 3190, 3202, 3210, 3226, 3592, 3600, 3729, 3736
Zero-point energy: 599.3 kJ/mol
Entropy at 298.15 K (vibrations below 60 cm^-1 counted as 60): 491.8 J/(mol K)
Rotational constants (GHz): 1.013, 0.417, 0.327

28
NC(=O)C[C@H](O)[C@H](O)Oc1ccccc1 C10H13NO4
H 1.576 -3.969 -0.125
C 1.478 -0.583 1.745
C 2.047 -1.706 2.343
H -2.867 2.218 -1.178
H -2.670 -1.017 -0.804
O -1.212 0.838 -2.872
H -2.112 -1.405 -2.386
H 1.502 0.369 2.252
H -1.227 3.167 0.277
H -0.318 2.295 -2.194
C 0.081 1.529 0.493
H 1.423 2.695 -0.140
N -2.364 -0.708 -1.707
H -0.346 1.307 1.475
O 0.310 0.317 -0.198
H 2.477 -1.610 3.330
H 2.529 -3.789 2.159
C -0.897 2.340 -0.354
C 1.545 -3.027 0.405
C 0.925 -0.703 0.474
O -0.216 2.911 -1.448
C -1.830 0.525 -1.864
C 0.968 -1.922 -0.201
O 1.246 2.249 0.699
H -2.559 1.049 0.104
H 0.553 -1.975 -1.198
C -2.124 1.531 -0.772
C 2.081 -2.927 1.686